Acidities (calculated, gas phase, 298.15 K, machine-learned potential, ±0.5 kcal/mol):

CC(=O)NN1CCCC1=O

| ion formed | atom | deprotonation enthalpy (kcal/mol) |
| --- | --- | --- |
| CC(=O)[N-]N1CCCC1=O | N | 346.4 |
| CC(=O)NN1CC[CH-]C1=O | C | 363.3 |
| [CH2-]C(=O)NN1CCCC1=O | C | 366.9 |

CC(=O)OC1CC(=O)N(Br)C1

| ion formed | atom | deprotonation enthalpy (kcal/mol) |
| --- | --- | --- |
| CC(=O)OC1[CH-]C(=O)N(Br)C1 | C | 351.2 |
| [CH2-]C(=O)OC1CC(=O)N(Br)C1 | C | 359.6 |

CC(=O)OC1CC(=O)N(C(=O)O)C1

| ion formed | atom | deprotonation enthalpy (kcal/mol) |
| --- | --- | --- |
| CC(=O)OC1[CH-]C(=O)N(C(=O)O)C1 | C | 338.6 |
| CC(=O)OC1CC(=O)N(C(=O)[O-])C1 | O | 338.8 |
| [CH2-]C(=O)OC1CC(=O)N(C(=O)O)C1 | C | 357.2 |

CC(=O)OC1CC(=O)N(C(C)(C)C)C1

| ion formed | atom | deprotonation enthalpy (kcal/mol) |
| --- | --- | --- |
| [CH2-]C(=O)OC1CC(=O)N(C(C)(C)C)C1 | C | 363.6 |